## Conformers, calculated (gas phase, atoms numbered as in the SMILES, hydrogens last, ±0.1 kcal/mol)

### N#CCOC(=N)Cc1cccs1

| conformer | shape | ΔE (kcal/mol) |
| --- | --- | --- |
| 1 | C2-C3-O4-C5 76°; C3-O4-C5-N6 3°; O4-C5-C7-C8 -176°; C5-C7-C8-C9 -95° | 0.00 |
| 2 | C2-C3-O4-C5 180°; C3-O4-C5-N6 0°; O4-C5-C7-C8 176°; C5-C7-C8-C9 91° | 0.02 |
| 3 | C2-C3-O4-C5 77°; C3-O4-C5-N6 2°; O4-C5-C7-C8 180°; C5-C7-C8-C9 95° | 0.16 |

### N#Cc1ccc(CC(=N)OCc2cccs2)cc1

| conformer | shape | ΔE (kcal/mol) |
| --- | --- | --- |
| 1 | C5-C6-C7-C8 -115°; C6-C7-C8-N9 -109°; C7-C8-O10-C11 -156°; C8-O10-C11-C12 76°; O10-C11-C12-C13 -103° | 0.00 |
| 2 | C5-C6-C7-C8 -98°; C6-C7-C8-N9 95°; C7-C8-O10-C11 157°; C8-O10-C11-C12 -82°; O10-C11-C12-C13 90° | 0.41 |
| 3 | C5-C6-C7-C8 72°; C6-C7-C8-N9 92°; C7-C8-O10-C11 158°; C8-O10-C11-C12 -82°; O10-C11-C12-C13 88° | 0.42 |
| 4 | C5-C6-C7-C8 92°; C6-C7-C8-N9 0°; C7-C8-O10-C11 -176°; C8-O10-C11-C12 83°; O10-C11-C12-C13 -95° | 0.56 |
| 5 | C5-C6-C7-C8 79°; C6-C7-C8-N9 2°; C7-C8-O10-C11 -179°; C8-O10-C11-C12 -180°; O10-C11-C12-C13 111° | 0.99 |

### N#Cc1ccc(COC(=N)CC=O)cc1

| conformer | shape | ΔE (kcal/mol) |
| --- | --- | --- |
| 1 | C5-C6-C7-O8 -107°; C6-C7-O8-C9 82°; C7-O8-C9-N10 2°; O8-C9-C11-C12 -179°; C9-C11-C12-O13 1°; hydrogen bond N10-H···O13 2.06 Å | 0.00 |
| 2 | C5-C6-C7-O8 72°; C6-C7-O8-C9 82°; C7-O8-C9-N10 3°; O8-C9-C11-C12 71°; C9-C11-C12-O13 132° | 0.49 |
| 3 | C5-C6-C7-O8 -107°; C6-C7-O8-C9 84°; C7-O8-C9-N10 1°; O8-C9-C11-C12 -63°; C9-C11-C12-O13 -127° | 0.57 |
| 4 | C5-C6-C7-O8 49°; C6-C7-O8-C9 -163°; C7-O8-C9-N10 -7°; O8-C9-C11-C12 -71°; C9-C11-C12-O13 -3° | 0.75 |
| 5 | C5-C6-C7-O8 93°; C6-C7-O8-C9 -178°; C7-O8-C9-N10 -1°; O8-C9-C11-C12 -63°; C9-C11-C12-O13 -127° | 1.03 |

### N#Cc1ccc(COC(=N)CCC(=O)O)cc1

| conformer | shape | ΔE (kcal/mol) |
| --- | --- | --- |
| 1 | C5-C6-C7-O8 86°; C6-C7-O8-C9 -179°; C7-O8-C9-N10 -1°; O8-C9-C11-C12 -168°; C9-C11-C12-C13 68° | 0.00 |
| 2 | C5-C6-C7-O8 -148°; C6-C7-O8-C9 73°; C7-O8-C9-N10 -4°; O8-C9-C11-C12 168°; C9-C11-C12-C13 79°; hydrogen bond O15-H···N10 1.81 Å | 0.03 |
| 3 | C5-C6-C7-O8 129°; C6-C7-O8-C9 160°; C7-O8-C9-N10 9°; O8-C9-C11-C12 134°; C9-C11-C12-C13 -63° | 0.05 |
| 4 | C5-C6-C7-O8 146°; C6-C7-O8-C9 -71°; C7-O8-C9-N10 0°; O8-C9-C11-C12 170°; C9-C11-C12-C13 79°; hydrogen bond O15-H···N10 1.81 Å | 0.09 |
| 5 | C5-C6-C7-O8 76°; C6-C7-O8-C9 -178°; C7-O8-C9-N10 -2°; O8-C9-C11-C12 167°; C9-C11-C12-C13 80°; hydrogen bond O15-H···N10 1.80 Å | 0.56 |

### N#Cc1ccc(COC(=N)CCCO)cc1

| conformer | shape | ΔE (kcal/mol) |
| --- | --- | --- |
| 1 | C5-C6-C7-O8 67°; C6-C7-O8-C9 78°; C7-O8-C9-N10 8°; O8-C9-C11-C12 70°; C9-C11-C12-C13 56° | 0.00 |
| 2 | C5-C6-C7-O8 -52°; C6-C7-O8-C9 -179°; C7-O8-C9-N10 -1°; O8-C9-C11-C12 -86°; C9-C11-C12-C13 54° | 1.14 |
| 3 | C5-C6-C7-O8 -32°; C6-C7-O8-C9 179°; C7-O8-C9-N10 0°; O8-C9-C11-C12 -68°; C9-C11-C12-C13 -58° | 1.28 |
| 4 | C5-C6-C7-O8 71°; C6-C7-O8-C9 80°; C7-O8-C9-N10 9°; O8-C9-C11-C12 61°; C9-C11-C12-C13 58° | 1.84 |
| 5 | C5-C6-C7-O8 -145°; C6-C7-O8-C9 72°; C7-O8-C9-N10 2°; O8-C9-C11-C12 90°; C9-C11-C12-C13 51°; hydrogen bond O14-H···N10 2.14 Å | 2.01 |

### N#Cc1ccc(COC(=N)CCO)cc1

| conformer | shape | ΔE (kcal/mol) |
| --- | --- | --- |
| 1 | C5-C6-C7-O8 -114°; C6-C7-O8-C9 80°; C7-O8-C9-N10 3°; O8-C9-C11-C12 -54°; C9-C11-C12-O13 74° | 0.00 |
| 2 | C5-C6-C7-O8 29°; C6-C7-O8-C9 -177°; C7-O8-C9-N10 -1°; O8-C9-C11-C12 55°; C9-C11-C12-O13 -74° | 0.12 |
| 3 | C5-C6-C7-O8 89°; C6-C7-O8-C9 179°; C7-O8-C9-N10 0°; O8-C9-C11-C12 52°; C9-C11-C12-O13 -75° | 0.25 |
| 4 | C5-C6-C7-O8 66°; C6-C7-O8-C9 81°; C7-O8-C9-N10 1°; O8-C9-C11-C12 155°; C9-C11-C12-O13 68°; hydrogen bond N10-H···O13 2.17 Å | 0.31 |
| 5 | C5-C6-C7-O8 75°; C6-C7-O8-C9 -177°; C7-O8-C9-N10 -3°; O8-C9-C11-C12 157°; C9-C11-C12-O13 68°; hydrogen bond N10-H···O13 2.19 Å | 0.95 |